Calculated conformers (gas phase, atoms numbered as in the SMILES, hydrogens last, from a machine-learned potential, ±0.004 eV)

**CN(C)/C=C/OCOc1ccccc1**

{"conformer": "1", "shape": "C1-N2-C4-C5 -137°; C4-C5-O6-C7 11°; C5-O6-C7-O8 -71°; O6-C7-O8-C9 -73°; C7-O8-C9-C10 12°", "relative_energy_ev": 0.000}
{"conformer": "2", "shape": "C1-N2-C4-C5 5°; C4-C5-O6-C7 -135°; C5-O6-C7-O8 -65°; O6-C7-O8-C9 -75°; C7-O8-C9-C10 -165°", "relative_energy_ev": 0.003}
{"conformer": "3", "shape": "C1-N2-C4-C5 5°; C4-C5-O6-C7 -139°; C5-O6-C7-O8 -66°; O6-C7-O8-C9 -74°; C7-O8-C9-C10 -168°", "relative_energy_ev": 0.003}
{"conformer": "4", "shape": "C1-N2-C4-C5 6°; C4-C5-O6-C7 20°; C5-O6-C7-O8 -74°; O6-C7-O8-C9 -73°; C7-O8-C9-C10 -169°", "relative_energy_ev": 0.013}
{"conformer": "5", "shape": "C1-N2-C4-C5 5°; C4-C5-O6-C7 -171°; C5-O6-C7-O8 -65°; O6-C7-O8-C9 -73°; C7-O8-C9-C10 11°", "relative_energy_ev": 0.015}

**CN(C)/C=C\OCOc1ccccc1**

{"conformer": "1", "shape": "C1-N2-C4-C5 18°; C4-C5-O6-C7 -152°; C5-O6-C7-O8 -67°; O6-C7-O8-C9 -75°; C7-O8-C9-C10 -167°", "relative_energy_ev": 0.000}
{"conformer": "2", "shape": "C1-N2-C4-C5 -158°; C4-C5-O6-C7 -160°; C5-O6-C7-O8 -65°; O6-C7-O8-C9 -73°; C7-O8-C9-C10 -169°", "relative_energy_ev": 0.004}
{"conformer": "3", "shape": "C1-N2-C4-C5 161°; C4-C5-O6-C7 147°; C5-O6-C7-O8 -179°; O6-C7-O8-C9 74°; C7-O8-C9-C10 -6°", "relative_energy_ev": 0.086}
{"conformer": "4", "shape": "C1-N2-C4-C5 151°; C4-C5-O6-C7 -145°; C5-O6-C7-O8 81°; O6-C7-O8-C9 -84°; C7-O8-C9-C10 -57°", "relative_energy_ev": 0.100}
{"conformer": "5", "shape": "C1-N2-C4-C5 155°; C4-C5-O6-C7 154°; C5-O6-C7-O8 71°; O6-C7-O8-C9 -178°; C7-O8-C9-C10 -4°", "relative_energy_ev": 0.114}

**O/C(=C/C(F)(F)F)Cc1ccncc1**

{"conformer": "1", "shape": "H15-O1-C2-C3 3°; C2-C3-C4-F5 -64°; O1-C2-C8-C9 69°; C2-C8-C9-C10 -81°", "relative_energy_ev": 0.000}
{"conformer": "2", "shape": "H15-O1-C2-C3 -165°; C2-C3-C4-F5 180°; O1-C2-C8-C9 -55°; C2-C8-C9-C10 -72°", "relative_energy_ev": 0.009}

**C=CC[C@H]1C[C@H]1/C=C/CF**

{"conformer": "1", "shape": "C1-C2-C3-C4 -119°; C2-C3-C4-C5 -149°; C5-C6-C7-C8 -148°; C7-C8-C9-F10 -118°", "relative_energy_ev": 0.000}
{"conformer": "2", "shape": "C1-C2-C3-C4 7°; C2-C3-C4-C5 -151°; C5-C6-C7-C8 -146°; C7-C8-C9-F10 -119°", "relative_energy_ev": 0.001}
{"conformer": "3", "shape": "C1-C2-C3-C4 120°; C2-C3-C4-C5 -153°; C5-C6-C7-C8 -11°; C7-C8-C9-F10 -113°", "relative_energy_ev": 0.017}
{"conformer": "4", "shape": "C1-C2-C3-C4 -118°; C2-C3-C4-C5 -152°; C5-C6-C7-C8 -10°; C7-C8-C9-F10 121°", "relative_energy_ev": 0.032}
{"conformer": "5", "shape": "C1-C2-C3-C4 118°; C2-C3-C4-C5 87°; C5-C6-C7-C8 145°; C7-C8-C9-F10 -121°", "relative_energy_ev": 0.120}

**C=CC[C@H]1C[C@H]1/C=C\CF**

{"conformer": "1", "shape": "C1-C2-C3-C4 -119°; C2-C3-C4-C5 -150°; C5-C6-C7-C8 -155°; C7-C8-C9-F10 127°", "relative_energy_ev": 0.000}
{"conformer": "2", "shape": "C1-C2-C3-C4 -119°; C2-C3-C4-C5 -149°; C5-C6-C7-C8 -151°; C7-C8-C9-F10 -118°", "relative_energy_ev": 0.001}
{"conformer": "3", "shape": "C1-C2-C3-C4 5°; C2-C3-C4-C5 -154°; C5-C6-C7-C8 -161°; C7-C8-C9-F10 122°", "relative_energy_ev": 0.005}
{"conformer": "4", "shape": "C1-C2-C3-C4 6°; C2-C3-C4-C5 -157°; C5-C6-C7-C8 -52°; C7-C8-C9-F10 120°", "relative_energy_ev": 0.024}
{"conformer": "5", "shape": "C1-C2-C3-C4 -6°; C2-C3-C4-C5 86°; C5-C6-C7-C8 147°; C7-C8-C9-F10 -125°", "relative_energy_ev": 0.044}

**C=CC[C@H]1C[C@@H]1/C=C/CF**

{"conformer": "1", "shape": "C1-C2-C3-C4 3°; C2-C3-C4-C5 -153°; C5-C6-C7-C8 -43°; C7-C8-C9-F10 -118°", "relative_energy_ev": 0.000}
{"conformer": "2", "shape": "C1-C2-C3-C4 -120°; C2-C3-C4-C5 -154°; C5-C6-C7-C8 -39°; C7-C8-C9-F10 -118°", "relative_energy_ev": 0.016}
{"conformer": "3", "shape": "C1-C2-C3-C4 119°; C2-C3-C4-C5 -152°; C5-C6-C7-C8 -34°; C7-C8-C9-F10 -118°", "relative_energy_ev": 0.022}
{"conformer": "4", "shape": "C1-C2-C3-C4 -3°; C2-C3-C4-C5 83°; C5-C6-C7-C8 -37°; C7-C8-C9-F10 -119°", "relative_energy_ev": 0.023}
{"conformer": "5", "shape": "C1-C2-C3-C4 4°; C2-C3-C4-C5 -153°; C5-C6-C7-C8 -37°; C7-C8-C9-F10 0°", "relative_energy_ev": 0.030}